**Conformers of C1CC[C@@H]2NCC[C@@H]3CCCC[C@]32CC1 (computed, gas phase, atoms numbered as in the SMILES, hydrogens last, ±0.4 kJ/mol)**

conformer: shape | relative energy (kJ/mol)
1: C3 on C4 equatorial; C9 on C8 equatorial; C12 on C13 equatorial; C14 on C13 axial; C7 on C8 equatorial; C14 on C13 axial; C4 on C13 equatorial | 0.0
2: C3 on C4 equatorial; C9 on C8 equatorial; C12 on C13 equatorial; C14 on C13 axial; C7 on C8 equatorial; C14 on C13 axial; C4 on C13 equatorial | 6.1
3: differs in other angles | 27.7